**Calculated conformers of CCCOc1cc(C(=O)NCCO)c(NC(=O)[C@H](O)CO)[nH]1 (isolated molecules, atoms numbered as in the SMILES, hydrogens last, from a machine-learned potential, ±0.004 eV)**

{"conformer": "1", "shape": "C1-C2-C3-O4 180°; C2-C3-O4-C5 79°; C3-O4-C5-C6 3°; C6-C7-C8-O9 179°; C7-C8-N10-C11 -172°; hydrogen bond N15-H···O9 2.02 Å; hydrogen bond N22-H···O17 2.06 Å", "energy_above_the_lowest_ev": 0.000}
{"conformer": "2", "shape": "C1-C2-C3-O4 179°; C2-C3-O4-C5 -179°; C3-O4-C5-C6 -1°; C6-C7-C8-O9 179°; C7-C8-N10-C11 176°; hydrogen bond N15-H···O9 1.96 Å; hydrogen bond O19-H···O21 2.25 Å; hydrogen bond O21-H···O17 2.09 Å; hydrogen bond N22-H···O17 2.07 Å", "energy_above_the_lowest_ev": 0.009}
{"conformer": "3", "shape": "C1-C2-C3-O4 -180°; C2-C3-O4-C5 80°; C3-O4-C5-C6 3°; C6-C7-C8-O9 -180°; C7-C8-N10-C11 178°; hydrogen bond N15-H···O9 1.93 Å; hydrogen bond O19-H···O17 1.95 Å; hydrogen bond N22-H···O17 2.10 Å", "energy_above_the_lowest_ev": 0.042}
{"conformer": "4", "shape": "C1-C2-C3-O4 64°; C2-C3-O4-C5 -176°; C3-O4-C5-C6 99°; C6-C7-C8-O9 -180°; C7-C8-N10-C11 -177°; hydrogen bond N15-H···O9 1.93 Å; hydrogen bond O19-H···O21 2.18 Å; hydrogen bond O21-H···O17 2.01 Å; hydrogen bond N22-H···O17 2.07 Å", "energy_above_the_lowest_ev": 0.091}
{"conformer": "5", "shape": "C1-C2-C3-O4 60°; C2-C3-O4-C5 78°; C3-O4-C5-C6 5°; C6-C7-C8-O9 180°; C7-C8-N10-C11 -180°; hydrogen bond N15-H···O9 2.01 Å; hydrogen bond N22-H···O17 2.05 Å", "energy_above_the_lowest_ev": 0.115}